Relaxed molecules, calculated positions (Å). Atoms in the order of the SMILES, hydrogens last

26
C9H15OP
C 0.497 -1.940 -0.909
P -0.730 -1.054 -1.944
C -2.247 -1.986 -1.486
C -0.978 0.518 -0.951
C -1.222 0.318 0.508
C -0.455 0.842 1.467
C 0.749 1.698 1.209
C 1.993 1.089 1.866
O 2.341 -0.168 1.323
C 0.955 1.940 -0.255
C 0.181 1.429 -1.214
H 1.437 -1.390 -0.903
H 0.679 -2.921 -1.347
H 0.146 -2.077 0.116
H -2.332 -2.164 -0.414
H -3.128 -1.445 -1.833
H -2.227 -2.949 -1.995
H -1.879 0.943 -1.412
H -2.082 -0.276 0.791
H -0.705 0.654 2.507
H 0.602 2.665 1.710
H 2.853 1.737 1.703
H 1.824 1.015 2.946
H 1.543 -0.704 1.298
H 1.789 2.574 -0.531
H 0.395 1.654 -2.251

Bonds of each atom but hydrogen, with their lengths:
C1: P2 1.834, H12 1.089, H13 1.090, H14 1.092
P2: C1 1.834, C3 1.838, C4 1.876
C3: P2 1.838, H15 1.090, H16 1.091, H17 1.089
C4: P2 1.876, C5 1.493, C11 1.497, H18 1.098
C5: C4 1.493, C6 1.335, H19 1.083
C6: C5 1.335, C7 1.500, H20 1.086
C7: C6 1.500, C8 1.533, C10 1.498, H21 1.099
C8: C7 1.533, O9 1.413, H22 1.089, H23 1.096
O9: C8 1.413, H24 0.962
C10: C7 1.498, C11 1.334, H25 1.083
C11: C4 1.497, C10 1.334, H26 1.082

Double bonds: C5=C6, C10=C11

C7 [C@@H]: H21, C8, C10 clockwise seen from C6

SMILES: CP(C)[C@H]1C=C[C@@H](CO)C=C1

---

22
C9H12O
C -4.325 -0.865 0.833
C -3.340 -0.281 0.453
C -2.137 0.365 -0.075
C -1.229 -0.631 -0.753
O -1.862 -1.525 -1.574
C 0.104 -0.653 -0.675
C 0.977 0.282 0.078
C 2.096 -0.310 0.974
C 3.005 0.860 0.542
C 2.093 1.041 -0.689
H -5.191 -1.362 1.193
H -1.611 0.872 0.729
H -2.441 1.124 -0.800
H -2.767 -1.636 -1.263
H 0.605 -1.425 -1.249
H 0.398 1.001 0.660
H 2.449 -1.254 0.558
H 1.882 -0.444 2.033
H 4.058 0.650 0.369
H 2.919 1.703 1.226
H 2.443 0.442 -1.530
H 1.874 2.049 -1.036

Bonds of each atom but hydrogen, with their lengths:
C1: C2 1.207, H11 1.061
C2: C1 1.207, C3 1.464
C3: C2 1.464, C4 1.509, H12 1.086, H13 1.093
C4: C3 1.509, O5 1.369, C6 1.335
O5: C4 1.369, H14 0.963
C6: C4 1.335, C7 1.484, H15 1.085
C7: C6 1.484, C8 1.551, C10 1.552, H16 1.091
C8: C7 1.551, C9 1.543, H17 1.090, H18 1.089
C9: C8 1.543, C10 1.543, H19 1.088, H20 1.089
C10: C7 1.552, C9 1.543, H21 1.090, H22 1.088

Double bond: C4=C6
Triple bond: C1#C2

C4=C6 E: O5 and C7 on opposite sides

SMILES: C#CC/C(O)=C\C1CCC1